## Geometry (computed, gas phase, Å, at the energy minimum)

### C(=N\[C@@H]1C[C@@H]2CCCC[C@@H]2CS1)/C1CCCC1, C15H25NS

Rotational constants (GHz): 0.677, 0.258, 0.228

42
C15H25NS
S 0.022 2.762 -0.791
C -2.500 0.909 2.389
C -1.306 1.626 -1.248
C -1.617 1.462 1.269
H -1.807 2.067 -2.109
H 0.149 0.610 2.211
H -1.941 0.931 3.327
H 3.488 -1.875 -2.867
C -2.297 1.343 -0.107
H -3.355 1.579 2.517
C -3.815 -0.491 0.803
C 3.347 -0.216 -1.498
H 3.536 -3.075 0.117
H 4.938 -1.376 -0.655
C 2.703 -1.337 -2.332
H 4.086 0.334 -2.085
C -0.229 0.828 1.211
H -0.261 -0.127 0.680
H -3.098 2.089 -0.146
H -4.218 -1.483 0.591
C 2.277 0.747 -1.075
H -4.669 0.188 0.893
H -2.205 -1.202 2.036
C 3.972 -0.984 -0.335
H -3.662 -0.821 2.936
C 2.063 -2.237 -1.271
H -3.461 -0.030 -1.286
H -1.471 2.526 1.470
H 2.422 -1.939 0.859
H -0.850 0.692 -1.587
C -2.916 -0.039 -0.339
H 1.074 -1.852 -1.016
C -3.033 -0.490 2.109
H 1.930 -3.259 -1.622
H 1.990 -0.967 -3.069
H 1.789 1.317 -1.873
C 0.803 1.725 0.505
H -2.111 -0.772 -0.456
N 1.918 0.872 0.133
H 4.131 -0.349 0.533
H 1.189 2.454 1.219
C 2.996 -2.143 -0.042

### O=C[C@@H](S[C@@H]1CNC[C@@H](CCO)C1)c1nnn[nH]1, C10H17N5O2S

Rotational constants (GHz): 0.530, 0.341, 0.260

35
C10H17N5O2S
C -0.204 0.829 -1.466
N -1.938 -2.805 1.802
C -2.042 0.803 2.091
C 0.396 -2.140 -1.794
H 0.847 2.992 -0.069
H -2.981 1.230 2.445
C -2.234 -0.647 1.819
N -3.234 -1.173 1.145
H 2.059 2.260 -2.138
S -1.680 1.795 0.602
C -0.946 1.142 3.064
H 0.017 0.116 0.548
H -0.169 -1.959 -2.715
H 2.354 -1.410 -2.236
C 1.494 -1.106 -1.634
C 1.069 2.005 0.348
C 1.122 0.322 -2.042
H -0.451 1.776 -1.957
N 2.331 1.553 -0.217
H -0.577 -1.571 2.750
H 0.835 -3.139 -1.857
H 1.030 0.335 -3.133
H 1.817 -1.146 -0.591
N -1.437 -1.642 2.230
H 2.650 0.725 0.270
H 1.189 2.127 1.424
N -3.016 -2.512 1.151
H -1.018 0.135 -1.669
C -0.105 1.073 0.036
O -0.453 -2.051 -0.656
H 3.204 0.932 -1.997
H -1.142 -2.717 -0.714
C 2.237 1.298 -1.649
H -0.977 2.179 3.430
O -0.050 0.390 3.379

### O=C[C@@H](S[C@H]1CNC[C@@H](CCO)C1)c1nnn[nH]1, C10H17N5O2S

Rotational constants (GHz): 0.672, 0.204, 0.191

35
C10H17N5O2S
H -1.133 -0.365 3.433
H -1.606 2.056 4.010
N 1.657 1.341 -4.003
N 2.241 -0.763 -3.899
C -0.117 -0.911 1.053
H -3.023 0.801 0.313
C 3.650 -0.037 -0.490
C -1.908 -0.226 2.672
N -1.659 0.241 -1.139
C -1.249 0.078 1.331
H -2.751 -0.931 0.172
H -0.144 -0.457 -2.381
H -3.333 0.543 4.091
H -1.350 1.199 -1.245
C -2.869 0.851 3.150
S 1.801 -1.894 -0.611
N 1.719 0.233 -4.663
C 0.512 -0.644 -0.310
H 0.642 -0.852 1.835
H -0.970 -1.690 -1.448
H 2.272 1.779 -2.073
H 0.998 0.336 -0.288
H -2.450 -1.175 2.607
N 2.140 1.074 -2.780
H -0.518 -1.931 1.069
H -0.822 1.085 1.379
H 3.762 -1.673 -1.870
C -0.564 -0.676 -1.401
O -2.240 2.117 3.293
H -3.669 1.006 2.429
H 4.288 -0.563 0.233
C 2.497 -0.218 -2.730
O 3.405 1.144 -0.372
C 3.043 -0.923 -1.545
C -2.252 0.045 0.177

### O=C[C@@H](S[C@H]1CNC[C@H](CCO)C1)c1nnn[nH]1, C10H17N5O2S

Rotational constants (GHz): 0.446, 0.326, 0.206

35
C10H17N5O2S
C -0.307 1.183 0.385
N 0.157 -2.524 -2.615
N 0.827 -0.498 -2.352
H 0.723 -0.064 3.429
H 2.255 1.376 -0.812
C 0.081 0.500 2.752
N 1.865 -1.299 -2.710
C -2.191 0.650 1.961
H 0.736 -0.576 1.025
C 2.789 0.906 0.016
H 0.070 1.536 3.108
C 2.047 1.096 1.321
C 0.656 0.472 1.336
H 2.872 -0.160 -0.213
H 1.976 2.165 1.539
H -2.420 1.274 -0.089
H 2.650 0.652 2.117
H 0.049 1.123 -0.644
O 4.077 1.488 0.174
H -3.181 0.204 2.053
H -3.693 -1.173 -2.509
H -0.338 2.247 0.651
O -2.558 -2.764 -3.001
C -1.594 -0.858 -1.902
H -2.271 1.695 2.274
C -2.706 -1.656 -2.544
H 4.556 1.371 -0.647
N 1.473 -2.516 -2.876
H -1.720 0.199 -2.134
C -0.228 -1.281 -2.297
S -1.937 -1.055 -0.114
N -1.278 -0.017 2.870
C -1.736 0.657 0.496
H -0.418 -3.339 -2.749
H -1.282 -1.015 2.699

### O=C1C[C@@H](CO)CN1CO, C6H11NO3

Rotational constants (GHz): 2.437, 0.871, 0.722

21
C6H11NO3
H -0.244 -1.117 1.609
C 0.804 -2.123 -0.883
O -2.813 1.140 0.253
O 1.797 -2.772 -0.127
H -3.440 1.535 -0.354
H -1.510 -0.980 0.375
C -0.534 -0.613 0.684
N 0.461 -0.828 -0.356
O 2.453 0.089 -1.000
C 0.911 1.301 0.476
H -0.081 -2.754 -0.855
C 1.398 0.160 -0.395
H -0.782 1.195 1.867
C -1.508 1.571 -0.098
H -1.268 1.292 -1.130
H 1.564 1.354 1.347
H 2.613 -2.286 -0.282
C -0.523 0.914 0.848
H 1.131 -1.985 -1.913
H -1.420 2.658 -0.009
H 0.992 2.249 -0.055

### COC(=O)c1ccccc1SC, C9H10O2S

Rotational constants (GHz): 1.025, 0.786, 0.451

22
C9H10O2S
O -1.497 -0.122 1.672
H 0.531 -2.370 -3.163
C 1.602 -0.754 -2.229
H 2.973 1.901 0.657
C 0.589 0.229 -0.247
H 1.918 2.878 -0.404
C -0.478 -1.606 -1.432
H 2.451 0.852 -1.131
S 0.623 1.432 1.045
H 2.043 3.248 1.323
H -1.319 -2.280 -1.500
C -1.658 -0.786 0.522
C 2.035 2.446 0.587
H -2.809 -1.202 2.860
H -2.338 0.431 3.413
C 0.550 -1.651 -2.357
C -0.475 -0.691 -0.377
O -2.657 -1.412 0.258
C -2.618 -0.175 2.560
C 1.618 0.171 -1.194
H -3.502 0.225 2.073
H 2.420 -0.766 -2.936